# Calculated conformers (gas phase, atoms numbered as in the SMILES, hydrogens last, from a machine-learned potential, ±0.1 kcal/mol)

## CS(=O)(=O)[C@H]1CC[C@H]2CCCO[C@@H]21

conformer	shape	energy above the lowest (kcal/mol)
1	C1-S2-C5-C6 178°; C7 on C8 equatorial; C5 on C13 equatorial	0.00
2	C1-S2-C5-C6 68°; C7 on C8 equatorial; C5 on C13 equatorial	3.05
3	C1-S2-C5-C6 -58°; C7 on C8 equatorial; C5 on C13 equatorial	4.63
4	C1-S2-C5-C6 -179°	5.60

## CS(=O)(=O)[C@H]1CC[C@@H]2CCCO[C@H]21

conformer	shape	energy above the lowest (kcal/mol)
1	C1-S2-C5-C6 175°; C7 on C8 equatorial; C5 on C13 equatorial	0.00
2	C1-S2-C5-C6 -74°; C7 on C8 equatorial; C5 on C13 equatorial	3.75
3	C1-S2-C5-C6 60°; C7 on C8 equatorial; C5 on C13 equatorial	4.43
4	C1-S2-C5-C6 170°	4.78

## CS(=O)(=O)[C@H]1CC[C@H]2CCN[C@H]2C1

conformer	shape	energy above the lowest (kcal/mol)
1	C1-S2-C5-C6 177°; S2 on C5 equatorial; C9 on C8 axial; N11 on C12 equatorial	0.00
2	C1-S2-C5-C6 63°; S2 on C5 equatorial; C9 on C8 axial; N11 on C12 equatorial	0.23
3	C1-S2-C5-C6 -63°; S2 on C5 equatorial; C9 on C8 axial; N11 on C12 equatorial	0.62
4	C1-S2-C5-C6 -67°; S2 on C5 equatorial; C9 on C8 axial; N11 on C12 equatorial	0.79
5	C1-S2-C5-C6 -178°	1.73

## CS(=O)(=O)[C@H]1CC[C@H]2CCN[C@@H]2C1

conformer	shape	energy above the lowest (kcal/mol)
1	C1-S2-C5-C6 72°; S2 on C5 axial; C9 on C8 equatorial; N11 on C12 equatorial	0.00
2	C1-S2-C5-C6 167°; S2 on C5 axial; C9 on C8 equatorial; N11 on C12 equatorial	0.35
3	C1-S2-C5-C6 -52°; S2 on C5 axial; C9 on C8 equatorial; N11 on C12 equatorial	2.37
4	C1-S2-C5-C6 178°	3.71
5	C1-S2-C5-C6 65°	4.42

## CS(=O)(=O)[C@H]1CC[C@@H]2CCN[C@H]2C1

conformer	shape	energy above the lowest (kcal/mol)
1	C1-S2-C5-C6 -67°; S2 on C5 equatorial; C9 on C8 equatorial; N11 on C12 equatorial	0.00
2	C1-S2-C5-C6 175°; S2 on C5 equatorial; C9 on C8 equatorial; N11 on C12 equatorial	0.16
3	C1-S2-C5-C6 61°; S2 on C5 equatorial; C9 on C8 equatorial; N11 on C12 equatorial	0.24
4	C1-S2-C5-C6 -66°; S2 on C5 equatorial; C9 on C8 equatorial; N11 on C12 equatorial	0.85
5	C1-S2-C5-C6 165°	5.93

## CS(=O)(=O)[C@H]1CC[C@@H]2CCN[C@@H]2C1

conformer	shape	energy above the lowest (kcal/mol)
1	C1-S2-C5-C6 65°; S2 on C5 equatorial; C9 on C8 equatorial; N11 on C12 axial	0.00
2	C1-S2-C5-C6 177°; S2 on C5 equatorial; C9 on C8 equatorial; N11 on C12 axial	1.39
3	C1-S2-C5-C6 66°	3.13
4	C1-S2-C5-C6 167°	3.30
5	C1-S2-C5-C6 64°	3.77